Heats of reaction, computed (gas phase, 298.15 K, from a machine-learned potential, ±0.7 kcal/mol)

reaction: heat of reaction (kcal/mol)
C=CC=C(CC=C)C(=O)SC + O -> C=CCC(=CCCO)C(=O)SC: -5.3
C=CC=C(CC=C)C(=O)SC + BrBr -> C=CCC(Br)(C(=O)SC)C(Br)C=C: -18.0
C=CC=C(CC=C)C(=O)c1ccco1 + O[N+](=O)[O-] -> C=CC=C(CC=C)C(=O)c1ccc([N+](=O)[O-])o1 + O: -24.5
C=CC=C(CC=C)C(=O)c1ccco1 + BrBr -> C=CCC(Br)(C(=O)c1ccco1)C(Br)C=C: -18.3
C=CC=C(CCO)C(=O)S(C)(=O)=O + BrBr -> CS(=O)(=O)C(=O)C(=CC(Br)CBr)CCO: -22.2
C=CC=C(CCO)C(=O)S(C)(=O)=O + [H][H] -> C=CCC(CCO)C(=O)S(C)(=O)=O: -23.6
C=CC=C(CCl)C(=O)C(C)=O + CN -> C=CC=C(CCl)C(=O)C(C)=NC + O: -3.2
C=CC=C(CCl)C(=O)C(C)=O + Br -> C=CC(Br)C(CCl)C(=O)C(C)=O: -11.5
C=CC=C(CF)C(=O)Cl + ClCl -> C=CC=C(C(=O)Cl)C(F)Cl + Cl: -27.8
C=CC=C(CF)C(=O)Cl + C -> C=CC=CC(=O)Cl + CCF: 0.7
C=CC=C(CF)C(=O)OC(F)(F)F + [H][H] -> CCC=C(CF)C(=O)OC(F)(F)F: -26.7
C=CC=C(CF)C(=O)OC(F)(F)F + BrBr -> O=C(OC(F)(F)F)C(=CC(Br)CBr)CF: -23.1
C=CC=C(CN)C(=O)C1CO1 + C -> C=CC=CCN + CC(=O)C1CO1: 3.9
C=CC=C(CN)C(=O)C1CO1 + [H][H] -> CCC=C(CN)C(=O)C1CO1: -25.9
C=CC=C(CN)C(=O)CC(=O)O + CN -> C=CC=C(CN)C(CC(=O)O)=NC + O: 0.0
C=CC=C(CN)C(=O)CC(=O)O + CO -> C=CC=C(CN)C(=O)CC(=O)OC + O: -5.1
C=CC=C(CN)C(=O)CCl + NO -> C=CC=C(CN)C(CCl)=NO + O: -11.7
C=CC=C(CN)C(=O)CCl + CO -> C=CC=C(CN)C(O)(CCl)OC: -10.5
C=CC=C(CN)C(=O)COC + [H][H] -> CCC=C(CN)C(=O)COC: -26.0
C=CC=C(CN)C(=O)COC + Br -> C=CCC(Br)(CN)C(=O)COC: -11.2
C=CC=C(CN)C(=O)c1ccccc1 + BrBr -> NCC(=CC(Br)CBr)C(=O)c1ccccc1: -22.5
C=CC=C(CN)C(=O)c1ccccc1 + ClCl -> C=CC=C(CN)C(=O)c1ccccc1Cl + Cl: -27.3
C=CC=C(CO)C(=O)C=O + CO -> C=CC=C(CO)C(O)(C=O)OC: -11.4
C=CC=C(CO)C(=O)C=O + C#N -> C=CC=C(CO)C(=O)C(O)C#N: -15.7